**Calculated enthalpies of isomers (gas phase, 298.15 K)**

C9H11NOS (±2 kJ/mol)

| isomer | ΔH relative to the lowest isomer listed (kJ/mol) |
| --- | --- |
| C=CC/C(Cc1cccs1)=N\O | 274.5 |
| C[S@@](=O)c1ncccc1C1CC1 | 232.7 |
| C[S@@](=O)/C=C/c1cccc(N)c1 | 158.8 |
| c1cc2c(s1)[C@@H]1OCCC[C@@H]1N2 | 133.7 |
| COc1ccc(CC(=N)S)cc1 | 115.2 |
| O=CN(CS)Cc1ccccc1 | 48.1 |
| Cc1cccc(NC(=O)CS)c1 | 0.3 |
| C[C@@H](S)NC(=O)c1ccccc1 | 0.0 |

C8H8FN (±0.8 kJ/mol)

| isomer | ΔH relative to the lowest isomer listed (kJ/mol) |
| --- | --- |
| C/C(=C/F)c1ccncc1 | 3.4 |
| C/C(=C\F)c1ccncc1 | 0.0 |

C14H15N5O4 (±1.4 kJ/mol)

| isomer | ΔH relative to the lowest isomer listed (kJ/mol) |
| --- | --- |
| O=C(O[C@@H]1CN[C@]2(OCc3cncnn3)N[C@@H]2C1)c1ccoc1 | 3.2 |
| O=C(O[C@@H]1CN[C@@]2(OCc3cncnn3)N[C@H]2C1)c1ccoc1 | 0.0 |

C14H20N2O3 (±3 kJ/mol)

| isomer | ΔH relative to the lowest isomer listed (kJ/mol) |
| --- | --- |
| N#C[C@@H]1CC[C@]2([N+](=O)[O-])CCC[C@@H]3CCC[C@@]32OC1 | 198.6 |
| O=C(N[C@@H]1CCCc2cnoc21)[C@H]1CCCCOC1 | 41.9 |
| O=C(O)[C@@H]1CCCC[C@H]1C[C@@H](NO)c1ccncc1 | 0.0 |

C9H17NO2Si (±2 kJ/mol)

| isomer | ΔH relative to the lowest isomer listed (kJ/mol) |
| --- | --- |
| C=C(C)CC(=O)O/N=C\[Si](C)(C)C | 277.3 |
| C=CC/C=N/OC(=O)C[Si](C)(C)C | 269.9 |
| CCc1ncoc1[Si](C)(C)COC | 193.7 |
| C=C[C@@H](N/C=C/[Si](C)(C)C)C(=O)O | 150.3 |
| C[Si](C)(C)[C@@H](O)CC(=O)CCC#N | 130.4 |
| C[Si](C)(C)[C@@H]1CC[C@H](C(N)=O)C1=O | 0.0 |

C8H12F3NOS (±1 kJ/mol)

| isomer | ΔH relative to the lowest isomer listed (kJ/mol) |
| --- | --- |
| FC(F)(F)O[C@@H]1CCS[C@H]2CNC[C@@H]21 | 25.3 |
| FC(F)(F)O[C@@H]1CCS[C@@H]2CNC[C@@H]12 | 1.7 |
| FC(F)(F)O[C@@H]1CCS[C@@H]2CNC[C@H]12 | 1.5 |
| FC(F)(F)O[C@@H]1CCS[C@H]2CNC[C@H]21 | 0.0 |

C9H10BClF3NO6 (±1.3 kJ/mol)

| isomer | ΔH relative to the lowest isomer listed (kJ/mol) |
| --- | --- |
| C#CN(OCO)[C@@]1(OC(F)(F)F)[C@](C)(Cl)[C@@]1(C=O)B(O)O | 14.4 |
| C#CN(OCO)[C@@]1(OC(F)(F)F)[C@](C)(Cl)[C@]1(C=O)B(O)O | 10.6 |
| C#CN(OCO)[C@@]1(OC(F)(F)F)[C@@](C)(Cl)[C@]1(C=O)B(O)O | 3.3 |
| C#CN(OCO)[C@@]1(OC(F)(F)F)[C@@](C)(Cl)[C@@]1(C=O)B(O)O | 0.0 |

CH8Si2 (±0.7 kJ/mol)

| isomer | ΔH relative to the lowest isomer listed (kJ/mol) |
| --- | --- |
| C[SiH2][SiH3] | 7.0 |
| [SiH3]C[SiH3] | 0.0 |